# Tautomers, computed (gas phase, 298.15 K, ±1.7 kJ/mol)

| tautomer A | tautomer B | ΔH (A to B) (kJ/mol) | ΔG (A to B) (kJ/mol) |
| --- | --- | --- | --- |
| OC1=CC(C(F)(F)F)CO1 | O=C1CC(C(F)(F)F)CO1 | -91 | -90 |
| OC1=CC(C(F)F)CO1 | O=C1CC(C(F)F)CO1 | -93 | -91 |
| OC1=CC(C2CC2)CO1 | O=C1CC(C2CC2)CO1 | -101 | -101 |